Isomers (calculated, isolated molecules, 298.15 K):

C9H10O3 (±2 kJ/mol):

| isomer | enthalpy above the lowest of these (kJ/mol) |
| --- | --- |
| C#CCC(=C)CO/C=C/C(=O)O | 305 |
| Cc1cc(CO)ccc1C(=O)O | 0 |
| C=CCOC(=O)Cc1ccco1 | 164 |
| COC(=O)c1cccc(OC)c1 | 70 |
| Cc1ccc(CC(=O)OO)cc1 | 242 |

C2H3N5O2 (±1.7 kJ/mol):

| isomer | enthalpy above the lowest of these (kJ/mol) |
| --- | --- |
| O=Cn1nnnc1NO | 205 |
| NC(=O)Nc1nnno1 | 0 |
| O/N=C\Oc1nnn[nH]1 | 234 |
| O/N=C(\O)n1ncnn1 | 199 |
| O=CNNc1nnon1 | 234 |
| O=[N+]([O-])Cn1cnnn1 | 323 |
| Cn1nnnc1[N+](=O)[O-] | 347 |
| O/N=C/n1nnnc1O | 205 |

C11H17BN4O3 (±1.2 kJ/mol):

| isomer | enthalpy above the lowest of these (kJ/mol) |
| --- | --- |
| CCO[C@]1(/C=N\c2cncnc2B(O)O)CCCN1 | 3 |
| CCO[C@]1(/C=N/c2cncnc2B(O)O)CCCN1 | 0 |

C7H7F5S (±1 kJ/mol):

| isomer | enthalpy above the lowest of these (kJ/mol) |
| --- | --- |
| C=C[C@H](S/C=C/C(F)(F)F)C(F)F | 0 |
| C=C[C@H](S/C=C\C(F)(F)F)C(F)F | 7 |

C8H13ClO2 (±0.9 kJ/mol):

| isomer | enthalpy above the lowest of these (kJ/mol) |
| --- | --- |
| CC(C)CC(=O)/C=C(\O)CCl | 0 |
| CC(C)CC(=O)/C=C(/O)CCl | 33 |

C8H17NO2 (±2 kJ/mol):

| isomer | enthalpy above the lowest of these (kJ/mol) |
| --- | --- |
| CC(C)(C)CC(=O)NCCO | 7 |
| CN(CO)C(=O)CC(C)(C)C | 29 |
| CC(C)CN(C)C(=O)CCO | 38 |
| CN(CC(C)(C)C)C(=O)CO | 36 |
| COCC(=O)NCC(C)(C)C | 49 |
| COCN(C)C(=O)CC(C)C | 79 |
| CC(C)CC(=O)N(C)CCO | 46 |
| COCC(=O)N(C)CC(C)C | 102 |
| COCNC(=O)CC(C)(C)C | 45 |
| CC(C)(C)CNC(=O)CCO | 0 |
| CCCN(C)C(=O)CCOC | 100 |
| CC(C)CC(=O)NCCCO | 3 |

C14H16ClN3O3 (±4 kJ/mol):

| isomer | enthalpy above the lowest of these (kJ/mol) |
| --- | --- |
| COc1nc(C(=O)[C@H](N)NCO)c(C)c2ccc(Cl)cc12 | 13 |
| COc1c(C(=O)Oc2ncccc2N(C)CCl)c[nH]c1C | 83 |
| COC(=O)[C@H](C)c1cc2c(N)cncc2c(OCN)c1Cl | 0 |

C6H6F2OS (±0.8 kJ/mol):

| isomer | enthalpy above the lowest of these (kJ/mol) |
| --- | --- |
| C=C/C=C(/S)C(=O)C(F)F | 28 |
| C=C/C=C(\S)C(=O)C(F)F | 0 |